Bond lengths and angles, calculated (isolated molecules, atoms numbered as in the SMILES, hydrogens last)

O=Cc1ccccc1Oc1csc(S(=O)(=O)c2ccnnn2)c1

bond: length (Å)
O1=C2: 1.212
C2-C3: 1.481
C3:C4: 1.396
C4:C5: 1.385
C5:C6: 1.393
C6:C7: 1.390
C7:C8: 1.391
C8-O9: 1.380
O9-C10: 1.364
C10:C11: 1.370
C11:S12: 1.706
S12:C13: 1.714
C13-S14: 1.729
S14=O15: 1.426
S14=O16: 1.430
S14-C17: 1.793
C17:C18: 1.379
C18:C19: 1.383
C19:N20: 1.337
N20:N21: 1.321
N21:N22: 1.323
C13:C23: 1.368
C8:C3: 1.397
C23:C10: 1.416
N22:C17: 1.330

angle: value (degrees)
O1-C2-C3: 122.9
C2-C3-C4: 119.6
C2-C3-C8: 121.6
C4-C3-C8: 118.9
C3-C4-C5: 120.8
C4-C5-C6: 119.4
C5-C6-C7: 120.9
C6-C7-C8: 119.0
C7-C8-O9: 122.6
C7-C8-C3: 121.0
O9-C8-C3: 116.4
C8-O9-C10: 117.9
O9-C10-C11: 121.7
O9-C10-C23: 124.9

O=Cc1ccccc1S(=O)(=O)NC#Cc1nnn[nH]1

bond: length (Å)
O1=C2: 1.217
C2-C3: 1.489
C3:C4: 1.395
C4:C5: 1.387
C5:C6: 1.390
C6:C7: 1.390
C7:C8: 1.392
C8-S9: 1.771
S9=O10: 1.420
S9=O11: 1.420
S9-N12: 1.665
N12-C13: 1.346
C13#C14: 1.206
C14-C15: 1.416
C15:N16: 1.320
N16:N17: 1.356
N17:N18: 1.292
N18:N19: 1.338
C8:C3: 1.406
N19:C15: 1.344

angle: value (degrees)
O1-C2-C3: 121.1
C2-C3-C4: 116.8
C2-C3-C8: 124.8
C4-C3-C8: 118.4
C3-C4-C5: 121.0
C4-C5-C6: 119.9
C5-C6-C7: 120.1
C6-C7-C8: 119.9
C7-C8-S9: 116.1
C7-C8-C3: 120.6
S9-C8-C3: 123.3
C8-S9-O10: 108.8
C8-S9-O11: 108.3
C8-S9-N12: 104.7

O=Cc1ccccc1Sc1cc(F)c2c(/C=N\O)cccc2c1F

bond: length (Å)
O1=C2: 1.210
C2-C3: 1.487
C3:C4: 1.394
C4:C5: 1.387
C5:C6: 1.391
C6:C7: 1.391
C7:C8: 1.394
C8-S9: 1.774
S9-C10: 1.764
C10:C11: 1.414
C11:C12: 1.362
C12-F13: 1.343
C12:C14: 1.418
C14:C15: 1.427
C15-C16: 1.479
C16=N17: 1.279
N17-O18: 1.401
C15:C19: 1.379
C19:C20: 1.406
C20:C21: 1.369
C21:C22: 1.414
C22:C23: 1.412
C23-F24: 1.343
C8:C3: 1.403
C23:C10: 1.368
C22:C14: 1.422

angle: value (degrees)
O1-C2-C3: 122.8
C2-C3-C4: 118.2
C2-C3-C8: 122.4
C4-C3-C8: 119.4
C3-C4-C5: 120.7
C4-C5-C6: 119.7
C5-C6-C7: 120.2
C6-C7-C8: 120.2
C7-C8-S9: 117.6
C7-C8-C3: 119.7
S9-C8-C3: 122.7
C8-S9-C10: 101.1
S9-C10-C11: 123.2
S9-C10-C23: 118.9

O=Cc1cccnc1CCC[C@]12CCCC[C@@H]1CCC2

bond: length (Å)
O1=C2: 1.212
C2-C3: 1.481
C3:C4: 1.394
C4:C5: 1.382
C5:C6: 1.392
C6:N7: 1.333
N7:C8: 1.341
C8-C9: 1.505
C9-C10: 1.534
C10-C11: 1.525
C11-C12: 1.540
C12-C13: 1.526
C13-C14: 1.531
C14-C15: 1.531
C15-C16: 1.532
C16-C17: 1.518
C17-C18: 1.525
C18-C19: 1.550
C19-C20: 1.550
C8:C3: 1.403
C17-C12: 1.541
C20-C12: 1.533

angle: value (degrees)
O1-C2-C3: 123.1
C2-C3-C4: 118.5
C2-C3-C8: 122.4
C4-C3-C8: 119.1
C3-C4-C5: 119.0
C4-C5-C6: 117.9
C5-C6-N7: 124.0
C6-N7-C8: 118.3
N7-C8-C9: 115.5
N7-C8-C3: 121.6
C9-C8-C3: 122.8
C8-C9-C10: 112.2
C9-C10-C11: 112.2
C10-C11-C12: 114.6

O=Cc1ccoc1COc1ccn(CO)n1

bond: length (Å)
O1=C2: 1.218
C2-C3: 1.459
C3:C4: 1.434
C4:C5: 1.351
C5:O6: 1.365
O6:C7: 1.354
C7-C8: 1.485
C8-O9: 1.430
O9-C10: 1.350
C10:C11: 1.408
C11:C12: 1.375
C12:N13: 1.350
N13-C14: 1.445
C14-O15: 1.393
N13:N16: 1.357
C7:C3: 1.367
N16:C10: 1.323

angle: value (degrees)
O1-C2-C3: 123.0
C2-C3-C4: 127.8
C2-C3-C7: 125.6
C4-C3-C7: 106.5
C3-C4-C5: 105.6
C4-C5-O6: 110.9
C5-O6-C7: 107.1
O6-C7-C8: 116.5
O6-C7-C3: 109.9
C8-C7-C3: 133.2
C7-C8-O9: 111.3
C8-O9-C10: 115.3
O9-C10-C11: 124.5
O9-C10-N16: 122.8

O=Cc1cn(C(=O)O)c(C(F)(F)F)c1C(=O)Oc1nnno1

bond: length (Å)
O1=C2: 1.213
C2-C3: 1.458
C3:C4: 1.365
C4:N5: 1.373
N5-C6: 1.412
C6=O7: 1.196
C6-O8: 1.325
N5:C9: 1.397
C9-C10: 1.501
C10-F11: 1.335
C10-F12: 1.330
C10-F13: 1.332
C9:C14: 1.364
C14-C15: 1.486
C15=O16: 1.184
C15-O17: 1.399
O17-C18: 1.321
C18:N19: 1.299
N19:N20: 1.375
N20:N21: 1.249
N21:O22: 1.426
C14:C3: 1.431
O22:C18: 1.317

angle: value (degrees)
O1-C2-C3: 122.1
C2-C3-C4: 126.8
C2-C3-C14: 125.9
C4-C3-C14: 107.2
C3-C4-N5: 108.6
C4-N5-C6: 119.3
C4-N5-C9: 108.8
C6-N5-C9: 131.8
N5-C6-O7: 122.0
N5-C6-O8: 111.5
O7-C6-O8: 126.5
N5-C9-C10: 125.7
N5-C9-C14: 107.6
C10-C9-C14: 126.3